Distorted molecules: computed positions (Å), displacements from the relaxed shape (Å), forces (meV/Å, ±9) and work on the way back, half of force times distance (meV); atoms in the order of the SMILES, hydrogens last

NC(=O)C1CCCC1

| atom | x (Å) | y (Å) | z (Å) | dx (Å) | dy (Å) | dz (Å) | Fx (meV/Å) | Fy (meV/Å) | Fz (meV/Å) | work (meV) |
| --- | --- | --- | --- | --- | --- | --- | --- | --- | --- | --- |
| N1 | -0.837 | 0.439 | 2.720 | -0.027 | -0.058 | 0.029 | 991 | 146 | -1384 | 38 |
| C2 | -1.083 | -0.056 | 1.370 | -0.097 | -0.002 | -0.089 | 2839 | 44 | 3801 | 307 |
| O3 | -2.127 | -0.494 | 0.989 | -0.044 | -0.095 | -0.072 | -554 | 433 | -333 | -4 |
| C4 | 0.278 | -0.130 | 0.670 | 0.014 | 0.030 | 0.057 | -4615 | -1292 | -4061 | 167 |
| C5 | 0.200 | -1.353 | -0.454 | -0.002 | -0.001 | -0.088 | -294 | -1288 | 5105 | 224 |
| C6 | -0.161 | -0.670 | -1.697 | -0.138 | 0.060 | 0.047 | 7632 | -1750 | -3471 | 661 |
| C7 | 0.761 | 0.664 | -1.567 | -0.006 | 0.093 | 0.098 | 1076 | -7090 | 1505 | 259 |
| C8 | 0.284 | 1.031 | -0.274 | -0.108 | -0.075 | 0.009 | 4004 | 5920 | 2552 | 427 |
| H9 | -1.587 | 0.784 | 3.284 | 0.035 | 0.092 | 0.038 | -408 | -24 | 32 | 8 |
| H10 | 0.108 | 0.841 | 2.967 | 0.025 | 0.007 | -0.026 | -1876 | -733 | -793 | 16 |
| H11 | 1.104 | -0.169 | 1.254 | -0.030 | 0.076 | -0.013 | 2090 | -240 | 1943 | 53 |
| H12 | 1.267 | -1.829 | -0.303 | 0.110 | 0.050 | 0.048 | -2228 | 600 | -1226 | 137 |
| H13 | -0.644 | -2.039 | -0.020 | -0.062 | 0.013 | 0.067 | 1825 | 784 | -1060 | 87 |
| H14 | 0.343 | -1.369 | -2.599 | 0.051 | 0.012 | -0.041 | -1895 | 1876 | 1838 | 75 |
| H15 | -1.095 | -0.358 | -1.892 | -0.012 | 0.150 | -0.016 | -3440 | 441 | -337 | -56 |
| H16 | 0.606 | 1.219 | -2.327 | 0.074 | -0.056 | 0.134 | -1503 | 4480 | -4879 | 508 |
| H17 | 1.835 | 0.391 | -1.671 | -0.003 | 0.033 | 0.037 | -632 | -135 | 650 | -11 |
| H18 | 1.180 | 1.862 | 0.115 | 0.072 | 0.039 | -0.001 | -2593 | -1760 | -467 | 127 |
| H19 | -0.591 | 1.664 | -0.407 | -0.013 | 0.062 | -0.064 | -416 | -410 | 582 | 29 |

Sum of the work: 3051 meV. Energy above the relaxed shape: 3177 meV

O=C(/C=C/[C@@H](O)B(O)O)CF

| atom | x (Å) | y (Å) | z (Å) | dx (Å) | dy (Å) | dz (Å) | Fx (meV/Å) | Fy (meV/Å) | Fz (meV/Å) | work (meV) |
| --- | --- | --- | --- | --- | --- | --- | --- | --- | --- | --- |
| O1 | -1.701 | -2.853 | -1.375 | 0.019 | 0.006 | -0.115 | -3015 | -7065 | -1172 | -18 |
| C2 | -1.441 | -1.751 | -1.299 | -0.071 | -0.055 | -0.098 | 4763 | 6341 | 1288 | 407 |
| C3 | -0.212 | -1.441 | -0.403 | 0.022 | -0.153 | -0.043 | -6826 | 14614 | -10020 | 978 |
| C4 | 0.318 | -0.169 | -0.520 | -0.042 | -0.082 | -0.112 | 2881 | -3591 | 4664 | 174 |
| C5 | 1.578 | 0.350 | 0.469 | 0.086 | 0.040 | -0.009 | -3451 | -3021 | -1837 | 201 |
| O6 | 2.333 | 1.163 | -0.311 | -0.090 | 0.071 | -0.050 | 3804 | 3820 | 419 | 46 |
| B7 | 1.027 | 1.165 | 1.633 | 0.073 | 0.097 | -0.140 | -4243 | -3148 | 3598 | 559 |
| O8 | 1.862 | 2.044 | 2.102 | 0.152 | -0.065 | -0.107 | -2614 | 4319 | 5466 | 631 |
| O9 | -0.354 | 0.626 | 2.583 | -0.186 | -0.087 | 0.136 | 4290 | 2213 | -2753 | 682 |
| C10 | -2.087 | -0.611 | -2.170 | 0.011 | 0.067 | -0.106 | 2399 | -4467 | -1510 | 56 |
| F11 | -2.321 | 0.391 | -1.414 | 0.001 | -0.117 | -0.027 | -1131 | 3973 | 2167 | 262 |
| H12 | 0.157 | -2.051 | 0.078 | 0.005 | 0.024 | -0.198 | 6295 | -11166 | 8544 | 964 |
| H13 | -0.092 | 0.596 | -1.026 | -0.090 | -0.090 | 0.049 | -1381 | 2305 | -1954 | 89 |
| H14 | 2.043 | -0.616 | 0.845 | 0.059 | -0.009 | 0.012 | -59 | 1064 | -359 | 9 |
| H15 | 2.831 | 1.950 | 0.264 | 0.111 | 0.145 | -0.047 | -2067 | -3300 | -2041 | 306 |
| H16 | 1.204 | 2.607 | 3.116 | -0.145 | 0.070 | 0.127 | 2897 | -2449 | -4274 | 567 |
| H17 | -0.727 | 0.054 | 1.916 | -0.057 | 0.030 | -0.090 | -487 | -407 | -154 | -15 |
| H18 | -2.960 | -1.162 | -2.428 | 0.095 | -0.058 | -0.076 | -1138 | 256 | -1003 | 23 |
| H19 | -1.408 | -0.362 | -3.046 | 0.098 | 0.094 | -0.093 | -917 | -292 | 931 | 102 |

Sum of the work: 6026 meV. Energy above the relaxed shape: 6839 meV

COC/C=C/C=C/C=C/[SiH3]

| atom | x (Å) | y (Å) | z (Å) | dx (Å) | dy (Å) | dz (Å) | Fx (meV/Å) | Fy (meV/Å) | Fz (meV/Å) | work (meV) |
| --- | --- | --- | --- | --- | --- | --- | --- | --- | --- | --- |
| C1 | -1.504 | 1.817 | 4.442 | 0.000 | 0.000 | 0.000 | 36 | -2 | 11 | 0 |
| O2 | -1.124 | 1.243 | 3.214 | 0.000 | 0.000 | 0.000 | -14 | -12 | -6 | 0 |
| C3 | -1.712 | -0.020 | 3.033 | 0.000 | 0.000 | 0.000 | 20 | 3 | 13 | 0 |
| C4 | -1.301 | -0.607 | 1.727 | 0.000 | 0.000 | 0.000 | 15 | 3 | -12 | 0 |
| C5 | -0.485 | -0.012 | 0.847 | 0.000 | 0.000 | 0.000 | -10 | -26 | -3 | 0 |
| C6 | -0.106 | -0.617 | -0.411 | 0.000 | 0.000 | 0.000 | 1 | 14 | 5 | 0 |
| C7 | 0.716 | -0.033 | -1.305 | 0.000 | 0.000 | 0.000 | 10 | 51 | 4 | 0 |
| C8 | 1.086 | -0.645 | -2.563 | 0.000 | 0.000 | 0.000 | -6 | -41 | 8 | 0 |
| C9 | 1.906 | -0.084 | -3.473 | 0.000 | 0.000 | 0.000 | -46 | -86 | -19 | 0 |
| Si10 | 2.347 | -0.910 | -5.067 | 0.000 | 0.000 | 0.000 | -831 | -1568 | -51 | 0 |
| H11 | -1.192 | 1.190 | 5.284 | 0.000 | 0.000 | 0.000 | -9 | 5 | -8 | 0 |
| H12 | -1.011 | 2.782 | 4.515 | 0.000 | 0.000 | 0.000 | -8 | -4 | -1 | 0 |
| H13 | -2.587 | 1.960 | 4.493 | 0.000 | 0.000 | 0.000 | -17 | 1 | 2 | 0 |
| H14 | -2.807 | 0.063 | 3.074 | 0.000 | 0.000 | 0.000 | -6 | 5 | -1 | 0 |
| H15 | -1.418 | -0.694 | 3.851 | 0.000 | 0.000 | 0.000 | -5 | 5 | -8 | 0 |
| H16 | -1.708 | -1.588 | 1.505 | 0.000 | 0.000 | 0.000 | -3 | 1 | 2 | 0 |
| H17 | -0.085 | 0.967 | 1.080 | 0.000 | 0.000 | 0.000 | 7 | 13 | 5 | 0 |
| H18 | -0.515 | -1.597 | -0.637 | 0.000 | 0.000 | 0.000 | -8 | -17 | 0 | 0 |
| H19 | 1.128 | 0.947 | -1.089 | 0.000 | 0.000 | 0.000 | -5 | -11 | 4 | 0 |
| H20 | 0.659 | -1.626 | -2.759 | 0.000 | 0.000 | 0.000 | 11 | 17 | -12 | 0 |
| H21 | 2.312 | 0.896 | -3.239 | 0.000 | 0.000 | 0.000 | 18 | 17 | -15 | 0 |
| H22 | 3.806 | -1.119 | -5.175 | 0.000 | 0.000 | 0.000 | -24 | -40 | -1 | 0 |
| H23 | 1.931 | -0.092 | -6.226 | 0.000 | 0.000 | 0.000 | -20 | -46 | 6 | 0 |
| H24 | 1.595 | -2.348 | -5.129 | -0.068 | -0.130 | -0.005 | 896 | 1718 | 74 | 142 |

Sum of the work: 142 meV. Energy above the relaxed shape: 159 meV